Geometry (calculated, isolated molecules, Å, at the energy minimum)

34
C12H14F2N4O2
N -1.5152 0.4028 -3.7305
H -1.5202 3.4048 3.2385
C -0.3251 -1.8206 -1.1387
C -0.0560 0.4877 -2.1373
O 2.5212 -0.9081 0.4965
H 1.3067 1.9582 -1.5581
H 3.0467 -2.5033 2.5044
H 0.7095 -1.7461 -0.8153
N -0.5873 1.1992 -3.1033
F -1.6370 -2.9609 -3.8654
C 0.8913 0.6165 1.3394
O 2.3271 -0.5653 2.7059
C 3.3655 -1.5348 2.8806
H -1.1415 2.4741 -0.3679
C -1.9427 2.7209 2.5033
H -2.6183 2.0475 3.0295
C -0.6359 1.9553 0.4304
N -0.6000 -0.7595 -2.0963
H -0.4869 -2.7798 -1.6189
H -3.0344 -1.6013 -4.3132
C 1.9822 -0.3448 1.4298
H -2.5334 3.3063 1.8017
H 1.8232 0.3179 -1.1261
C -1.5053 -0.7485 -3.1102
H 0.2266 0.8724 3.4037
C -2.3800 -1.8832 -3.4935
F -3.1323 -2.2855 -2.4341
H 3.5401 -1.5783 3.9491
C 0.9737 0.9903 -1.1888
H 4.2653 -1.2263 2.3556
C 0.1043 1.1175 2.3628
H -0.9832 -1.7266 -0.2777
C -0.8689 1.9636 1.7911
N 0.4201 1.1379 0.1528
SMILES: COC(=O)c1cc(C)cn1Cc1nnc(C(F)F)n1C

23
C8H10N2O3
H -2.3151 0.8303 -1.8841
H 1.9388 4.3742 -0.0793
H -1.3608 -3.3724 1.0374
C 0.8921 0.1613 0.2861
C 2.4392 3.4697 0.2451
H 2.7481 3.5503 1.2839
O -2.8284 -1.9602 -0.6333
C 1.9101 1.2190 0.4564
H -3.9061 0.1892 -1.3793
N -0.3187 0.4110 -0.1761
C -2.8890 0.3989 -1.0676
H -0.7948 -3.6406 -0.5952
C -0.5080 -3.2428 0.3753
O 3.0171 0.9942 0.8810
H 3.3112 3.2685 -0.3714
N -0.9314 -0.7980 -0.1814
O 1.4716 2.4251 0.0932
H 1.9660 -1.6748 0.9703
H 0.3362 -3.8092 0.7606
H -2.8732 1.1209 -0.2550
C 1.0769 -1.2099 0.5847
C -2.2710 -0.8924 -0.6273
C -0.1108 -1.8127 0.2759
SMILES: COC(=O)c1cc(C)n(C(C)=O)n1

42
C18H18N2O4
H 2.2884 -1.7315 3.6387
H 1.2727 -3.7130 -0.8779
H 2.8071 -5.3557 0.0526
O -3.1689 2.0513 -3.2912
C 1.4999 -1.9254 2.9218
H -3.0299 4.2569 -4.6284
O -2.3783 -0.0744 1.1408
O -1.4600 3.4868 -3.5102
C 0.2151 2.3464 0.0852
N 2.3050 3.7419 0.2888
H -2.0628 3.0156 -5.4394
C -2.0242 3.8693 -4.7679
H 2.6484 5.0234 -1.0001
H 3.2686 -4.2194 2.5128
C -1.8261 -0.5216 2.3712
H 3.5493 -3.2723 1.0571
C 2.7875 -3.8114 1.6257
C -0.6003 -1.3804 2.1800
H -1.3988 -2.4405 0.4869
C -2.1537 2.5412 -2.8599
C -0.5574 -2.3294 1.1575
H 0.1693 3.4631 -1.7566
H 0.1147 -4.8347 -0.1742
H 1.7850 2.3672 1.5829
C 2.1182 -4.8915 0.7547
C -0.4554 1.3926 0.8689
C 1.6369 -2.8921 1.9412
C 0.5881 -3.0958 1.0453
C 0.9475 -4.1736 0.0584
C 1.4743 2.8388 0.6576
H -0.0114 1.0892 1.8061
H -1.5802 0.3159 3.0251
H -1.3666 4.6368 -5.1588
H 1.7206 -5.6736 1.4022
C -0.3282 2.7399 -1.1386
C -2.1958 1.2306 -0.7851
C -1.6568 0.8428 0.4385
O 1.9421 4.3817 -0.8986
N 0.3977 -1.1723 3.0419
C -1.5307 2.1708 -1.5590
H -3.1264 0.8044 -1.1302
H -2.6245 -1.0984 2.8344
SMILES: COC(=O)c1cc(/C=N\O)cc(OCc2cc3c(cn2)CCC3)c1

36
C13H16N2O5
H 3.0230 -4.5031 1.5524
H -5.2146 5.1389 0.2793
H 0.8382 -3.5231 0.8644
H 1.9145 2.7559 1.9494
C -1.9066 0.2565 -2.4324
H 0.8845 2.2892 3.3342
O -5.2906 4.5098 -0.4417
O 0.7429 -1.0312 -2.8488
H 2.8934 -1.3720 1.5499
C 1.2857 1.9795 2.3768
N -2.9365 1.0954 -2.3152
C -1.8387 2.0717 -0.4116
C 2.9138 -3.9880 0.5992
C -0.8112 0.2532 -1.5780
C 1.9931 -1.9545 1.7553
O 1.5675 1.1706 -0.0999
H 1.8625 1.0641 2.4758
H -1.9503 -0.4585 -3.2432
C 0.4459 1.3512 0.2999
C -4.0603 2.8779 -1.2419
O 0.1434 1.7535 1.5383
H 1.4444 -3.0627 -1.4841
N -4.1154 3.7736 -0.3342
H 2.7506 -4.7382 -0.1744
C -2.9004 1.9835 -1.3163
H 3.8558 -3.4806 0.3842
H -4.8499 2.7507 -1.9754
H 1.1527 -1.2661 1.8260
O 0.5131 -1.4199 -0.6411
H -1.8509 2.8214 0.3644
C 0.2448 -0.7789 -1.7827
H 2.1174 -2.4449 2.7206
C 1.6256 -2.3302 -0.6987
C 1.7676 -2.9858 0.6576
H 2.5183 -1.7579 -0.9587
C -0.7733 1.1989 -0.5493
SMILES: COC(=O)c1cc(/C=N/O)ncc1C(=O)OCC(C)C